Computed conformers (isolated molecules, atoms numbered as in the SMILES, hydrogens last, ±0.1 kcal/mol)

**CN(c1nnc(O)cc1Cl)[C@H]1CC[C@@](F)(C(=O)O)[C@H]2CSCC[C@H]12**

conformer,shape,energy above the lowest (kcal/mol)
1,C1-N2-C3-N4 -129°; N5-C6-O7-H28 0°; C1-N2-C11-C12 -77°; C13-C14-C16-O17 -115°; C14-C16-O18-H35 -179°; N2 on C11 equatorial; F15 on C14 equatorial; C16 on C14 axial; C20 on C19 equatorial; C23 on C24 equatorial; C14 on C19 equatorial; C11 on C24 equatorial,0.00
2,C1-N2-C3-N4 -17°; N5-C6-O7-H28 0°; C1-N2-C11-C12 -79°; C13-C14-C16-O17 45°; C14-C16-O18-H35 -179°,0.58
3,C1-N2-C3-N4 -123°; N5-C6-O7-H28 0°; C1-N2-C11-C12 -79°; C13-C14-C16-O17 36°; C14-C16-O18-H35 -176°,2.36
4,C1-N2-C3-N4 135°; N5-C6-O7-H28 0°; C1-N2-C11-C12 -68°; C13-C14-C16-O17 79°; C14-C16-O18-H35 177°,2.63

**NC(=O)CNS(=O)(=O)c1ccccc1**

conformer,shape,energy above the lowest (kcal/mol)
1,H15-N1-C2-O3 -170°; N1-C2-C4-N5 -163°; C2-C4-N5-S6 98°; C4-N5-S6-O7 -174°; N5-S6-C9-C10 102°,0.00
2,H15-N1-C2-O3 -170°; N1-C2-C4-N5 34°; C2-C4-N5-S6 -102°; C4-N5-S6-O7 -176°; N5-S6-C9-C10 -81°; hydrogen bond N1-H···O8 2.13 Å,0.01
3,H15-N1-C2-O3 5°; N1-C2-C4-N5 -21°; C2-C4-N5-S6 147°; C4-N5-S6-O7 177°; N5-S6-C9-C10 -92°,0.20
4,H15-N1-C2-O3 7°; N1-C2-C4-N5 -38°; C2-C4-N5-S6 93°; C4-N5-S6-O7 -166°; N5-S6-C9-C10 -105°; hydrogen bond N1-H···O8 2.03 Å,0.37
5,H15-N1-C2-O3 -169°; N1-C2-C4-N5 -16°; C2-C4-N5-S6 -101°; C4-N5-S6-O7 -29°; N5-S6-C9-C10 84°,1.13